# Conformers, calculated (isolated molecules, atoms numbered as in the SMILES, hydrogens last, ±0.1 kcal/mol)

## C#C[C@@H](CCC1CCCCC1)[C@H]1C[C@@H](/N=C\c2nnns2)C1

conformer,shape,ΔE (kcal/mol)
1,C2-C3-C4-C5 -165°; C3-C4-C5-C6 99°; C4-C5-C6-C7 -60°; C2-C3-C12-C13 -54°; C13-C14-N15-C16 -169°; C5 on C6 axial,0.00
2,C2-C3-C4-C5 -55°; C3-C4-C5-C6 -58°; C4-C5-C6-C7 -57°; C2-C3-C12-C13 -54°; C13-C14-N15-C16 -91°,0.96
3,C2-C3-C4-C5 -78°; C3-C4-C5-C6 68°; C4-C5-C6-C7 59°; C2-C3-C12-C13 63°; C13-C14-N15-C16 -168°,2.18
4,C2-C3-C4-C5 -61°; C3-C4-C5-C6 177°; C4-C5-C6-C7 -168°; C2-C3-C12-C13 -56°; C13-C14-N15-C16 -169°,2.37
5,C2-C3-C4-C5 -175°; C3-C4-C5-C6 173°; C4-C5-C6-C7 -177°; C2-C3-C12-C13 53°; C13-C14-N15-C16 -89°,3.25

## C#C[C@@H](CCC1CCCCC1)[C@H]1C[C@H](/N=C/c2nnns2)C1

conformer,shape,ΔE (kcal/mol)
1,C2-C3-C4-C5 -65°; C3-C4-C5-C6 175°; C4-C5-C6-C7 59°; C2-C3-C12-C13 63°; C13-C14-N15-C16 128°; C5 on C6 equatorial,0.00
2,C2-C3-C4-C5 61°; C3-C4-C5-C6 180°; C4-C5-C6-C7 65°; C2-C3-C12-C13 67°; C13-C14-N15-C16 128°; C5 on C6 equatorial,0.08
3,C2-C3-C4-C5 -172°; C3-C4-C5-C6 59°; C4-C5-C6-C7 -176°; C2-C3-C12-C13 57°; C13-C14-N15-C16 130°; C5 on C6 equatorial,0.88
4,C2-C3-C4-C5 -78°; C3-C4-C5-C6 65°; C4-C5-C6-C7 60°; C2-C3-C12-C13 -55°; C13-C14-N15-C16 22°; C5 on C6 equatorial,0.95
5,C2-C3-C4-C5 40°; C3-C4-C5-C6 61°; C4-C5-C6-C7 59°; C2-C3-C12-C13 65°; C13-C14-N15-C16 126°; C5 on C6 equatorial,1.07

## CC(=O)CNS(=O)(=O)c1cccc(Br)c1

conformer,shape,ΔE (kcal/mol)
1,C1-C2-C4-N5 -170°; C2-C4-N5-S6 100°; C4-N5-S6-O7 -174°; N5-S6-C9-C10 97°,0.00
2,C1-C2-C4-N5 -169°; C2-C4-N5-S6 -156°; C4-N5-S6-O7 -48°; N5-S6-C9-C10 -99°,0.37
3,C1-C2-C4-N5 176°; C2-C4-N5-S6 150°; C4-N5-S6-O7 -21°; N5-S6-C9-C10 82°,1.01
4,C1-C2-C4-N5 161°; C2-C4-N5-S6 -88°; C4-N5-S6-O7 156°; N5-S6-C9-C10 -76°,1.82
5,C1-C2-C4-N5 161°; C2-C4-N5-S6 -88°; C4-N5-S6-O7 23°; N5-S6-C9-C10 110°,1.94

## Fc1cccc(OCc2ccc3c(c2)C[C@@H](C(F)(F)F)NC3)c1

conformer,shape,ΔE (kcal/mol)
1,C5-C6-O7-C8 0°; C6-O7-C8-C9 72°; O7-C8-C9-C10 -151°; C15-C16-C17-F18 -172°,0.00
2,C5-C6-O7-C8 179°; C6-O7-C8-C9 72°; O7-C8-C9-C10 -152°; C15-C16-C17-F18 178°,0.01
3,C5-C6-O7-C8 177°; C6-O7-C8-C9 74°; O7-C8-C9-C10 34°; C15-C16-C17-F18 -51°,0.01
4,C5-C6-O7-C8 -2°; C6-O7-C8-C9 73°; O7-C8-C9-C10 28°; C15-C16-C17-F18 -172°,0.12
5,C5-C6-O7-C8 -179°; C6-O7-C8-C9 180°; O7-C8-C9-C10 97°; C15-C16-C17-F18 68°,0.59

## C=C[C@@H](OC(=O)COC(C)=O)SC

conformer,shape,ΔE (kcal/mol)
1,C1-C2-C3-O4 -4°; C2-C3-O4-C5 -130°; C3-O4-C5-O6 4°; O4-C5-C7-O8 17°; C5-C7-O8-C9 67°,0.00
2,C1-C2-C3-O4 -4°; C2-C3-O4-C5 -135°; C3-O4-C5-O6 4°; O4-C5-C7-O8 168°; C5-C7-O8-C9 -68°,0.04
3,C1-C2-C3-O4 -7°; C2-C3-O4-C5 -89°; C3-O4-C5-O6 -1°; O4-C5-C7-O8 6°; C5-C7-O8-C9 -78°,0.57
4,C1-C2-C3-O4 111°; C2-C3-O4-C5 -97°; C3-O4-C5-O6 2°; O4-C5-C7-O8 9°; C5-C7-O8-C9 69°,0.76
5,C1-C2-C3-O4 122°; C2-C3-O4-C5 -134°; C3-O4-C5-O6 -3°; O4-C5-C7-O8 -178°; C5-C7-O8-C9 74°,1.55

## C=CC[C@@H](C)CCO

conformer,shape,ΔE (kcal/mol)
1,C1-C2-C3-C4 -121°; C2-C3-C4-C5 64°; C3-C4-C6-C7 175°; C4-C6-C7-O8 -58°; C6-C7-O8-H22 -178°,0.00
2,C1-C2-C3-C4 -121°; C2-C3-C4-C5 64°; C3-C4-C6-C7 175°; C4-C6-C7-O8 -57°; C6-C7-O8-H22 -62°,0.23
3,C1-C2-C3-C4 119°; C2-C3-C4-C5 171°; C3-C4-C6-C7 174°; C4-C6-C7-O8 -177°; C6-C7-O8-H22 57°,0.46
4,C1-C2-C3-C4 114°; C2-C3-C4-C5 -66°; C3-C4-C6-C7 55°; C4-C6-C7-O8 57°; C6-C7-O8-H22 177°,0.50
5,C1-C2-C3-C4 120°; C2-C3-C4-C5 172°; C3-C4-C6-C7 174°; C4-C6-C7-O8 -174°; C6-C7-O8-H22 -177°,0.69